Vibrations of CC(C)N1CC[C@@H](CO)C1, C8H17NO, calculated (gas phase, harmonic)

Harmonic vibrations (cm^-1): 51, 92, 107, 153, 186, 241, 252, 275, 334, 362, 393, 444, 470, 519, 594, 640, 739, 822, 854, 854, 909, 933, 943, 968, 995, 1006, 1025, 1051, 1064, 1114, 1142, 1147, 1186, 1204, 1208, 1218, 1244, 1257, 1277, 1307, 1328, 1347, 1355, 1367, 1374, 1386, 1408, 1412, 1422, 1491, 1492, 1496, 1501, 1508, 1510, 1524, 1525, 1531, 2913, 2931, 2949, 2989, 3040, 3043, 3060, 3070, 3079, 3097, 3105, 3116, 3122, 3125, 3129, 3132, 3607
Zero-point energy: 652 kJ/mol
Entropy at 298.15 K (vibrations below 60 cm^-1 counted as 60): 421.0 J/(mol K)
Rotational constants (GHz): 2.122, 0.920, 0.837